## Reaction energies (computed, gas phase, 298.15 K, ±0.4 to 1 kcal/mol)

reaction: reaction enthalpy (kcal/mol)
- Cc1ccc(COC=CCC(=O)O)cc1 + hydrogen chloride, Cl = Cc1ccc(COC(Cl)CCC(=O)O)cc1: -18.2
- Cc1ccc(COC=CCC(=O)O)cc1 + bromine, BrBr = Cc1ccc(COC(Br)C(Br)CC(=O)O)cc1: -30.1
- Cc1ccc(COC=CCC(=O)O)cc1 + hydrogen bromide, Br = Cc1ccc(COC(Br)CCC(=O)O)cc1: -20.3
- Cc1ccc(COC=CCC(=O)O)cc1 + chlorine, ClCl = Cc1ccc(COC=CCC(=O)O)c(Cl)c1 + hydrogen chloride, Cl: -30.0
- Cc1ccc(COC=CCC(=O)O)cc1 + methylamine, CN = CNC(=O)CC=COCc1ccc(C)cc1 + water, O: -5.9
- Cc1ccc(COC=CCC(=O)O)cc1 + nitric acid, O[N+](=O)[O-] = Cc1ccc(COC=CCC(=O)O)cc1[N+](=O)[O-] + water, O: -30.7
- Cc1ccc(COC=CCC(=O)O)cc1 + water, O = Cc1ccc(COC(O)CCC(=O)O)cc1: -17.1
- Cc1ccc(COC=CCC(=O)O)cc1 + hydrogen, [H][H] = Cc1ccc(COCCCC(=O)O)cc1: -27.4
- ClCC=COCCl + methane, C = CC=COCCl + chloromethane, CCl: 3.7
- ClCC=COCCl + hydrogen bromide, Br = ClCOCC(Br)CCl: -15.6
- ClCC=COCCl + water, O = OC(CCCl)OCCl: -18.2
- ClCC=COCCl + chlorine, ClCl = ClCC=COC(Cl)Cl + hydrogen chloride, Cl: -26.7
- ClCC=COCCl + bromine, BrBr = ClCOC(Br)C(Br)CCl: -28.0
- ClCC=COCCl + chlorine, ClCl = ClCOC=CC(Cl)Cl + hydrogen chloride, Cl: -26.2
- ClCC=COCCl + methane, C = C=COCCl + chloroethane, CCCl: 3.0
- ClCC=COCCl + water, O = OCOC=CCCl + hydrogen chloride, Cl: 0.1
- Clc1ccc(C=COCC2CO2)cc1 + hydrogen chloride, Cl = Clc1ccc(CC(Cl)OCC2CO2)cc1: -14.0
- Clc1ccc(C=COCC2CO2)cc1 + hydrogen, [H][H] = Clc1ccc(CCOCC2CO2)cc1: -24.1
- Clc1ccc(C=COCC2CO2)cc1 + methane, C = methyloxirane, CC1CO1 + COC=Cc1ccc(Cl)cc1: 3.8
- Clc1ccc(C=COCC2CO2)cc1 + water, O = OC(COCC1CO1)c1ccc(Cl)cc1: -5.8
- Clc1ccc(C=COCC2CO2)cc1 + 1,3-butadiene, C=CC=C = Clc1ccc(C2CC=CCC2OCC2CO2)cc1: -37.4
- Clc1ccc(C=COCC2CO2)cc1 + chlorine, ClCl = Clc1ccc(C=COCC2CO2)cc1Cl + hydrogen chloride, Cl: -27.0
- Clc1ccc(C=COCC2CO2)cc1 + hydrogen chloride, Cl = Clc1ccc(C(Cl)COCC2CO2)cc1: -9.2
- Clc1ccc(C=COCC2CO2)cc1 + water, O = OC(Cc1ccc(Cl)cc1)OCC1CO1: -13.1
- Clc1ccc(COC=Cc2ccccc2)cc1 + hydrogen bromide, Br = Clc1ccc(COC(Br)Cc2ccccc2)cc1: -18.7
- Clc1ccc(COC=Cc2ccccc2)cc1 + chlorine, ClCl = Clc1ccc(COC=Cc2ccccc2)cc1Cl + hydrogen chloride, Cl: -27.1
- Clc1ccc(COC=Cc2ccccc2)cc1 + methane, C = COC=Cc1ccccc1 + Cc1ccc(Cl)cc1: 4.0
- Clc1ccc(COC=Cc2ccccc2)cc1 + methane, C = C=COCc1ccc(Cl)cc1 + toluene, Cc1ccccc1: 6.0
- Clc1ccc(COC=Cc2ccccc2)cc1 + hydrogen chloride, Cl = Clc1ccc(COC(Cl)Cc2ccccc2)cc1: -15.2
- Clc1ccc(COC=Cc2ccccc2)cc1 + water, O = OC(Cc1ccccc1)OCc1ccc(Cl)cc1: -15.8
- Clc1ccc(COC=Cc2ccccc2)cc1 + 1,3-butadiene, C=CC=C = Clc1ccc(COC2CC=CCC2c2ccccc2)cc1: -38.0
- Clc1ccc(COC=Cc2ccccc2)cc1 + bromine, BrBr = Clc1ccc(COC(Br)C(Br)c2ccccc2)cc1: -27.0
- FC(F)(F)C=COCC1CC1 + bromine, BrBr = FC(F)(F)C(Br)C(Br)OCC1CC1: -20.8
- FC(F)(F)C=COCC1CC1 + hydrogen chloride, Cl = FC(F)(F)C(Cl)COCC1CC1: -6.4
- FC(F)(F)C=COCC1CC1 + water, O = OC(COCC1CC1)C(F)(F)F: -5.7
- FC(F)(F)C=COCC1CC1 + 1,3-butadiene, C=CC=C = FC(F)(F)C1CC=CCC1OCC1CC1: -37.5
- FC(F)(F)C=COCC1CC1 + hydrogen bromide, Br = FC(F)(F)C(Br)COCC1CC1: -8.3
- FC(F)(F)C=COCC1CC1 + chlorine, ClCl = FC(F)(F)C=COCC1CC1Cl + hydrogen chloride, Cl: -27.1
- FC(F)(F)C=COCC1CC1 + methane, C = CC=COCC1CC1 + fluoroform, FC(F)F: 8.2
- FC(F)(F)C=COCC1CC1 + hydrogen, [H][H] = CC(C)COC=CC(F)(F)F: -38.3
- FC(F)(F)COC=CC1CCC1 + water, O = OC(COCC(F)(F)F)C1CCC1: -8.7
- FC(F)(F)COC=CC1CCC1 + hydrogen bromide, Br = FC(F)(F)COC(Br)CC1CCC1: -17.7
- FC(F)(F)COC=CC1CCC1 + hydrogen bromide, Br = FC(F)(F)COCC(Br)C1CCC1: -15.1
- FC(F)(F)COC=CC1CCC1 + hydrogen chloride, Cl = FC(F)(F)COCC(Cl)C1CCC1: -12.6
- FC(F)(F)COC=CC1CCC1 + bromine, BrBr = FC(F)(F)COC(Br)C(Br)C1CCC1: -28.6
- FC(F)(F)COC=CC1CCC1 + methane, C = CC(F)(F)F + COC=CC1CCC1: -0.6
- FC(F)(F)COC=CC1CCC1 + hydrogen, [H][H] = CCCCC=COCC(F)(F)F: -32.9
- FC(F)(F)COC=CC1CCC1 + chlorine, ClCl = FC(F)(F)COC=CC1CCC1Cl + hydrogen chloride, Cl: -30.8
- FC=COCBr + chlorine, ClCl = FC=COC(Cl)Br + hydrogen chloride, Cl: -27.1
- FC=COCBr + hydrogen, [H][H] = FCCOCBr: -32.2
- FC=COCBr + 1,3-butadiene, C=CC=C = FC1CC=CCC1OCBr: -48.0
- FC=COCBr + hydrogen chloride, Cl = FC(Cl)COCBr: -17.4
- FC=COCBr + ammonia, N = NCOC=CF + hydrogen bromide, Br: -2.1
- FC=COCBr + hydrogen bromide, Br = FCC(Br)OCBr: -20.9
- FC=COCBr + water, O = OC(CF)OCBr: -20.8
- FC=COCBr + hydrogen chloride, Cl = FCC(Cl)OCBr: -18.8
- FCC=COCc1ccco1 + nitric acid, O[N+](=O)[O-] = O=[N+]([O-])c1coc(COC=CCF)c1 + water, O: -26.9
- FCC=COCc1ccco1 + hydrogen bromide, Br = FCCC(Br)OCc1ccco1: -19.5
- FCC=COCc1ccco1 + water, O = OC(CCF)OCc1ccco1: -16.6
- FCC=COCc1ccco1 + nitric acid, O[N+](=O)[O-] = O=[N+]([O-])c1ccc(COC=CCF)o1 + water, O: -25.5
- FCC=COCc1ccco1 + methane, C = COC=CCF + 2-methylfuran, Cc1ccco1: 1.4
- FCC=COCc1ccco1 + 1,3-butadiene, C=CC=C = FCC1CC=CCC1OCc1ccco1: -40.1
- FCC=COCc1ccco1 + hydrogen, [H][H] = FCCCOCc1ccco1: -27.0
- FCC=COCc1ccco1 + chlorine, ClCl = FCC=COCc1ccc(Cl)o1 + hydrogen chloride, Cl: -26.3